## Calculated enthalpies of homolysis (isolated molecules, 298.15 K, ±0.4 kcal/mol)

### C=C(S)C1CO1

| bond | radicals formed | enthalpy of homolysis (kcal/mol) |
| --- | --- | --- |
| S-H | C=C([S])C1CO1 + hydrogen atom, [H] | 80.6 |
| C-S | C=[C]C1CO1 + sulfanyl radical, [SH] | 85.3 |
| C-H | C=C(S)[C]1CO1 + hydrogen atom, [H] | 95.6 |
| C-C | C=[C]S + [CH]1CO1 | 101.8 |
| C-H | C=C(S)C1[CH]O1 + hydrogen atom, [H] | 104.3 |
| C-H | [CH]=C(S)C1CO1 + hydrogen atom, [H] | 113.4 |

### C=C(SC)C1CO1

| bond | radicals formed | enthalpy of homolysis (kcal/mol) |
| --- | --- | --- |
| C-S | C=C([S])C1CO1 + methyl radical, [CH3] | 66.8 |
| C-S | C=[C]C1CO1 + C[S] | 83.3 |
| C-H | [CH2]SC(=C)C1CO1 + hydrogen atom, [H] | 93.9 |
| C-H | C=C(SC)[C]1CO1 + hydrogen atom, [H] | 95.1 |
| C-C | C=[C]SC + [CH]1CO1 | 99.9 |
| C-H | C=C(SC)C1[CH]O1 + hydrogen atom, [H] | 104.5 |
| C-H | [CH]=C(SC)C1CO1 + hydrogen atom, [H] | 111.7 |

### C=C([SiH3])C1CO1

| bond | radicals formed | enthalpy of homolysis (kcal/mol) |
| --- | --- | --- |
| Si-H | C=C([SiH2])C1CO1 + hydrogen atom, [H] | 90.5 |
| C-H | C=C([SiH3])[C]1CO1 + hydrogen atom, [H] | 92.1 |
| C-Si | C=[C]C1CO1 + [SiH3] | 94.7 |
| C-C | C=[C][SiH3] + [CH]1CO1 | 99.1 |
| C-H | C=C([SiH3])C1[CH]O1 + hydrogen atom, [H] | 104.0 |
| C-H | [CH]=C([SiH3])C1CO1 + hydrogen atom, [H] | 110.1 |

### C#CC(=O)C1CO1

| bond | radicals formed | enthalpy of homolysis (kcal/mol) |
| --- | --- | --- |
| C-C | C#C[C]=O + [CH]1CO1 | 87.8 |
| C-H | C#CC(=O)[C]1CO1 + hydrogen atom, [H] | 97.4 |
| C-H | C#CC(=O)C1[CH]O1 + hydrogen atom, [H] | 104.0 |
| C-C | [C]#C + O=[C]C1CO1 | 116.1 |
| C-H | [C]#CC(=O)C1CO1 + hydrogen atom, [H] | 132.6 |

### C=CC(=O)C1CO1

| bond | radicals formed | enthalpy of homolysis (kcal/mol) |
| --- | --- | --- |
| C-C | C=C[C]=O + [CH]1CO1 | 88.4 |
| C-C | vinyl radical, [CH]=C + O=[C]C1CO1 | 97.2 |
| C-H | C=CC(=O)[C]1CO1 + hydrogen atom, [H] | 97.2 |
| C-H | C=CC(=O)C1[CH]O1 + hydrogen atom, [H] | 104.3 |
| C-H | C=[C]C(=O)C1CO1 + hydrogen atom, [H] | 109.3 |
| C-H | [CH]=CC(=O)C1CO1 + hydrogen atom, [H] | 112.0 |

### C=CCC(=O)C1CO1

| bond | radicals formed | enthalpy of homolysis (kcal/mol) |
| --- | --- | --- |
| C-C | allyl radical, [CH2]C=C + O=[C]C1CO1 | 70.7 |
| C-H | C=C[CH]C(=O)C1CO1 + hydrogen atom, [H] | 79.8 |
| C-C | C=CC[C]=O + [CH]1CO1 | 88.6 |
| C-C | vinyl radical, [CH]=C + [CH2]C(=O)C1CO1 | 93.5 |
| C-H | C=CCC(=O)[C]1CO1 + hydrogen atom, [H] | 97.7 |
| C-H | C=CCC(=O)C1[CH]O1 + hydrogen atom, [H] | 103.9 |
| C-H | C=[C]CC(=O)C1CO1 + hydrogen atom, [H] | 109.3 |
| C-H | [CH]=CCC(=O)C1CO1 + hydrogen atom, [H] | 110.9 |